# Calculated effects of one substituent (gas phase, 298.15 K, ±0.6 kcal/mol)

## Bond dissociation enthalpy

| substituent | molecule | product | bond dissociation enthalpy (kcal/mol) |
| --- | --- | --- | --- |
| carboxy | CC(=O)CC(N)C(=O)NCC(=O)O | CC(=O)CC(N)C(=O)N[CH]C(=O)O + [H] | 86.7 |
| carbamoyl | CC(=O)CC(N)C(=O)NCC(N)=O | CC(=O)CC(N)C(=O)N[CH]C(N)=O + [H] | 87.0 |
| aminomethyl | CC(=O)CC(N)C(=O)NCCN | CC(=O)CC(N)C(=O)N[CH]CN + [H] | 91.8 |
| chloromethyl | CC(=O)CC(N)C(=O)NCCCl | CC(=O)CC(N)C(=O)N[CH]CCl + [H] | 92.8 |
| fluoromethyl | CC(=O)CC(N)C(=O)NCCF | CC(=O)CC(N)C(=O)N[CH]CF + [H] | 92.8 |

| substituent | molecule | product | bond dissociation enthalpy (kcal/mol) |
| --- | --- | --- | --- |
| H | O=C(OCc1ccccc1)c1ccccc1 | O=[C]c1ccccc1 + [O]Cc1ccccc1 | 100.3 |
| hydroxymethyl | O=C(OCc1ccccc1)c1cccc(CO)c1 | O=[C]c1cccc(CO)c1 + [O]Cc1ccccc1 | 100.5 |
| ethynyl | C#Cc1cccc(C(=O)OCc2ccccc2)c1 | C#Cc1cccc([C]=O)c1 + [O]Cc1ccccc1 | 100.7 |
| chloro | O=C(OCc1ccccc1)c1cccc(Cl)c1 | O=[C]c1cccc(Cl)c1 + [O]Cc1ccccc1 | 100.9 |
| cyano | N#Cc1cccc(C(=O)OCc2ccccc2)c1 | N#Cc1cccc([C]=O)c1 + [O]Cc1ccccc1 | 101.6 |

## Deprotonation enthalpy

| substituent | molecule | product | deprotonation enthalpy (kcal/mol) |
| --- | --- | --- | --- |
| nitro | CCC(=O)OC[N+](=O)[O-] | CCC(=O)O[CH-][N+](=O)[O-] | 350.3 |
| formyl | CCC(=O)OCC=O | CCC(=O)O[CH-]C=O | 357.5 |
| methylsulfonyl | CCC(=O)OCS(C)(=O)=O | CCC(=O)O[CH-]S(C)(=O)=O | 363.3 |
| methoxycarbonyl | CCC(=O)OCC(=O)OC | CCC(=O)O[CH-]C(=O)OC | 364.7 |
| carbamoyl | CCC(=O)OCC(N)=O | CCC(=O)O[CH-]C(N)=O | 368.1 |